## Reaction enthalpies from bond strengths, calculated (isolated molecules, 298.15 K, bond dissociation enthalpies in kcal/mol, machine-learned potential, ±0.5 kcal/mol)

CC(C)COC(=O)CS(C)(=O)=O + chlorine, ClCl -> chloromethane, CCl + CC(Cl)COC(=O)CS(C)(=O)=O
Broken: C-C in CC(C)COC(=O)CS(C)(=O)=O 88.9, Cl-Cl in chlorine, ClCl 57.8
Formed: C-Cl in chloromethane, CCl 83.6, C-Cl in CC(Cl)COC(=O)CS(C)(=O)=O 84.4
ΔH = 146.7 - 168.0 = -21.3 kcal/mol

CC(C)COC(=O)Cc1ccccc1 + methane, C -> CC(C)(C)COC(=O)Cc1ccccc1 + hydrogen, [H][H]
Broken: C-H in CC(C)COC(=O)Cc1ccccc1 97.1, C-H in methane, C 104.7
Formed: C-C in CC(C)(C)COC(=O)Cc1ccccc1 87.9, H-H in hydrogen, [H][H] 104.1
ΔH = 201.8 - 192.0 = 9.8 kcal/mol

CCC(=O)OCC(=O)O + water, O -> O=C(O)CO + propionic acid, CCC(=O)O
Broken: C-O in CCC(=O)OCC(=O)O 83.0, O-H in water, O 118.6
Formed: C-O in O=C(O)CO 90.6, O-H in propionic acid, CCC(=O)O 109.7
ΔH = 201.6 - 200.3 = 1.3 kcal/mol

CCC(=O)OCC(F)(F)F + bromine, BrBr -> O=C(CBr)OCC(F)(F)F + bromomethane, CBr
Broken: C-C in CCC(=O)OCC(F)(F)F 87.1, Br-Br in bromine, BrBr 46.0
Formed: C-Br in O=C(CBr)OCC(F)(F)F 62.5, C-Br in bromomethane, CBr 70.2
ΔH = 133.1 - 132.7 = 0.4 kcal/mol

CCC(=O)OCCN + hydrogen, [H][H] -> CCOC(=O)CC + ammonia, N
Broken: C-N in CCC(=O)OCCN 87.1, H-H in hydrogen, [H][H] 104.1
Formed: C-H in CCOC(=O)CC 102.9, N-H in ammonia, N 107.2
ΔH = 191.2 - 210.1 = -18.9 kcal/mol

CCC(=O)OCCO + hydrogen chloride, Cl -> CCC(=O)Cl + ethylene glycol, OCCO
Broken: C-O in CCC(=O)OCCO 100.0, Cl-H in hydrogen chloride, Cl 103.0
Formed: C-Cl in CCC(=O)Cl 84.7, O-H in ethylene glycol, OCCO 105.5
ΔH = 203.0 - 190.2 = 12.8 kcal/mol

CCC(=O)OCCl + hydrogen, [H][H] -> methane, C + CC(=O)OCCl
Broken: C-C in CCC(=O)OCCl 85.9, H-H in hydrogen, [H][H] 104.1
Formed: C-H in methane, C 104.7, C-H in CC(=O)OCCl 96.9
ΔH = 190.0 - 201.6 = -11.6 kcal/mol

CCC(=O)OCF + chloromethane, CCl -> CCCC(=O)OCF + hydrogen chloride, Cl
Broken: C-H in CCC(=O)OCF 102.0, C-Cl in chloromethane, CCl 83.6
Formed: C-C in CCCC(=O)OCF 89.9, H-Cl in hydrogen chloride, Cl 103.0
ΔH = 185.6 - 192.9 = -7.3 kcal/mol